Bonds broken and formed (calculated, gas phase, 298.15 K, bond dissociation enthalpies in kJ/mol, ±2 kJ/mol):

Nc1cnnnc1C=O + ammonia, N -> hydrazine, NN + O=Cc1ccnnn1
Broken: N-C in Nc1cnnnc1C=O 475, N-H in ammonia, N 449
Formed: N-N in hydrazine, NN 274, C-H in O=Cc1ccnnn1 476
ΔH = 924 - 750 = 174 kJ/mol

Nc1coc(CCO)n1 + water, O -> Nc1coc(O)n1 + ethanol, CCO
Broken: C-C in Nc1coc(CCO)n1 484, O-H in water, O 496
Formed: C-O in Nc1coc(O)n1 510, C-H in ethanol, CCO 426
ΔH = 980 - 936 = 44 kJ/mol

Nc1conn1 + hydrogen, [H][H] -> ammonia, N + c1conn1
Broken: N-C in Nc1conn1 466, H-H in hydrogen, [H][H] 435
Formed: N-H in ammonia, N 449, C-H in c1conn1 511
ΔH = 901 - 960 = -59 kJ/mol